Conformers (calculated, gas phase, atoms numbered as in the SMILES, hydrogens last, ±0.1 kcal/mol)

N#C[C@H]1CS[C@](C#Cc2ccccn2)(C[C@@H](O)F)O[C@@H]1C#N

conformer	shape	energy above the lowest (kcal/mol)
1	S5-C6-C15-C16 -176°; C6-C15-C16-O17 171°; C15-C16-O17-H33 -172°; C2 on C3 equatorial; C7 on C6 axial; C15 on C6 equatorial; C21 on C20 equatorial	0.00
2	S5-C6-C15-C16 -179°; C6-C15-C16-O17 168°; C15-C16-O17-H33 -173°; C2 on C3 equatorial; C7 on C6 axial; C15 on C6 equatorial; C21 on C20 equatorial	0.06
3	S5-C6-C15-C16 66°; C6-C15-C16-O17 168°; C15-C16-O17-H33 -177°; C2 on C3 equatorial; C7 on C6 axial; C15 on C6 equatorial; C21 on C20 equatorial	1.33
4	S5-C6-C15-C16 -177°; C6-C15-C16-O17 94°; C15-C16-O17-H33 -168°; C2 on C3 equatorial; C7 on C6 axial; C15 on C6 equatorial; C21 on C20 equatorial	1.54
5	S5-C6-C15-C16 -69°; C6-C15-C16-O17 154°; C15-C16-O17-H33 -179°; C2 on C3 equatorial; C7 on C6 axial; C15 on C6 equatorial; C21 on C20 equatorial	2.21

N#C[C@H]1CS[C@@](C#Cc2ccccn2)(C[C@H](O)F)O[C@H]1C#N

conformer	shape	energy above the lowest (kcal/mol)
1	S5-C6-C15-C16 -169°; C6-C15-C16-O17 -53°; C15-C16-O17-H33 -29°; hydrogen bond O17-H···O19 2.29 Å	0.00
2	S5-C6-C15-C16 -63°; C6-C15-C16-O17 -80°; C15-C16-O17-H33 170°	0.17
3	S5-C6-C15-C16 76°; C6-C15-C16-O17 -72°; C15-C16-O17-H33 180°	0.33
4	S5-C6-C15-C16 68°; C6-C15-C16-O17 -148°; C15-C16-O17-H33 177°	0.52
5	S5-C6-C15-C16 -57°; C6-C15-C16-O17 -149°; C15-C16-O17-H33 175°; C2 on C3 equatorial; C7 on C6 equatorial; C15 on C6 axial; C21 on C20 axial	1.14

N#C[C@H]1CS[C@@](C#Cc2ccccn2)(C[C@H](O)F)O[C@@H]1C#N

conformer	shape	energy above the lowest (kcal/mol)
1	S5-C6-C15-C16 -74°; C6-C15-C16-O17 -91°; C15-C16-O17-H33 158°; C2 on C3 axial; C7 on C6 axial; C15 on C6 equatorial; C21 on C20 axial	0.00
2	S5-C6-C15-C16 56°; C6-C15-C16-O17 -89°; C15-C16-O17-H33 164°; C2 on C3 axial; C7 on C6 axial; C15 on C6 equatorial; C21 on C20 axial	0.02
3	S5-C6-C15-C16 -174°; C6-C15-C16-O17 -157°; C15-C16-O17-H33 177°; C2 on C3 axial; C7 on C6 axial; C15 on C6 equatorial; C21 on C20 axial	1.97
4	S5-C6-C15-C16 166°; C6-C15-C16-O17 -87°; C15-C16-O17-H33 165°	2.96
5	S5-C6-C15-C16 -53°; C6-C15-C16-O17 -152°; C15-C16-O17-H33 175°; C2 on C3 equatorial; C7 on C6 equatorial; C15 on C6 axial; C21 on C20 equatorial	3.74

N#C[C@H]1CS[C@H](C(=O)N[C@H]2CC[C@H]2OC[C@@H]2CN[C@@H](O)[C@@H]2CN)C1

conformer	shape	energy above the lowest (kcal/mol)
1	S5-C6-C7-O8 178°; C6-C7-N9-C10 180°; C7-N9-C10-C11 78°; C12-C13-O14-C15 -155°; C13-O14-C15-C16 -74°	0.00
2	S5-C6-C7-O8 173°; C6-C7-N9-C10 180°; C7-N9-C10-C11 72°; C12-C13-O14-C15 -66°; C13-O14-C15-C16 172°	0.55
3	S5-C6-C7-O8 -90°; C6-C7-N9-C10 177°; C7-N9-C10-C11 172°; C12-C13-O14-C15 -175°; C13-O14-C15-C16 106°	0.71
4	S5-C6-C7-O8 -32°; C6-C7-N9-C10 159°; C7-N9-C10-C11 -164°; C12-C13-O14-C15 -86°; C13-O14-C15-C16 178°	1.30
5	S5-C6-C7-O8 -102°; C6-C7-N9-C10 -170°; C7-N9-C10-C11 82°; C12-C13-O14-C15 -81°; C13-O14-C15-C16 178°; hydrogen bond N23-H···O20 2.26 Å	1.48

N#C[C@H]1CS[C@@H](C(=O)N[C@H]2CC[C@H]2OC[C@H]2CN[C@H](O)[C@@H]2CN)C1

conformer	shape	energy above the lowest (kcal/mol)
1	S5-C6-C7-O8 177°; C6-C7-N9-C10 177°; C7-N9-C10-C11 85°; C12-C13-O14-C15 -171°; C13-O14-C15-C16 -178°	0.00
2	S5-C6-C7-O8 177°; C6-C7-N9-C10 174°; C7-N9-C10-C11 89°; C12-C13-O14-C15 -178°; C13-O14-C15-C16 -155°; hydrogen bond N23-H···O20 2.14 Å	0.24
3	S5-C6-C7-O8 -162°; C6-C7-N9-C10 170°; C7-N9-C10-C11 -165°; C12-C13-O14-C15 -79°; C13-O14-C15-C16 -153°	4.86
4	S5-C6-C7-O8 -179°; C6-C7-N9-C10 170°; C7-N9-C10-C11 87°; C12-C13-O14-C15 -78°; C13-O14-C15-C16 -178°; hydrogen bond O20-H···N23 1.88 Å	5.15
5	S5-C6-C7-O8 114°; C6-C7-N9-C10 -6°; C7-N9-C10-C11 133°; C12-C13-O14-C15 -154°; C13-O14-C15-C16 -145°; hydrogen bond O20-H···O8 1.99 Å; hydrogen bond N23-H···O20 2.21 Å	9.80

N#C[C@H]1CS[C@H](C(=O)O)C1

conformer	shape	energy above the lowest (kcal/mol)
1	S5-C6-C7-O8 -101°; C6-C7-O9-H15 -177°	0.00
2	S5-C6-C7-O8 -103°; C6-C7-O9-H15 -177°	1.35
3	S5-C6-C7-O8 92°; C6-C7-O9-H15 177°	1.62
4	S5-C6-C7-O8 -178°; C6-C7-O9-H15 -1°	3.13